Computed conformers (isolated molecules, atoms numbered as in the SMILES, hydrogens last, ±0.4 kJ/mol):

C[C@]1(C=O)CCC[C@H]1C(=O)Nc1cccc(O)c1

| conformer | shape | ΔE (kJ/mol) |
| --- | --- | --- |
| 1 | C1-C2-C3-O4 140°; C7-C8-C9-O10 -129°; C8-C9-N11-C12 178°; C9-N11-C12-C13 9°; C15-C16-O17-H34 -1°; hydrogen bond N11-H···O4 1.97 Å | 0.0 |
| 2 | C1-C2-C3-O4 4°; C7-C8-C9-O10 15°; C8-C9-N11-C12 -172°; C9-N11-C12-C13 170°; C15-C16-O17-H34 -179° | 1.7 |
| 3 | C1-C2-C3-O4 -165°; C7-C8-C9-O10 122°; C8-C9-N11-C12 179°; C9-N11-C12-C13 -176°; C15-C16-O17-H34 179° | 1.7 |
| 4 | C1-C2-C3-O4 -1°; C7-C8-C9-O10 18°; C8-C9-N11-C12 -174°; C9-N11-C12-C13 169°; C15-C16-O17-H34 0° | 3.1 |
| 5 | C1-C2-C3-O4 -173°; C7-C8-C9-O10 123°; C8-C9-N11-C12 180°; C9-N11-C12-C13 7°; C15-C16-O17-H34 -1° | 3.7 |

C[C@]1(C=O)CCC[C@@H]1C(=O)Nc1cccc(O)c1

| conformer | shape | ΔE (kJ/mol) |
| --- | --- | --- |
| 1 | C1-C2-C3-O4 111°; C7-C8-C9-O10 -20°; C8-C9-N11-C12 175°; C9-N11-C12-C13 -175°; C15-C16-O17-H34 -179°; hydrogen bond N11-H···O4 2.12 Å | 0.0 |
| 2 | C1-C2-C3-O4 112°; C7-C8-C9-O10 -20°; C8-C9-N11-C12 175°; C9-N11-C12-C13 5°; C15-C16-O17-H34 180°; hydrogen bond N11-H···O4 2.11 Å | 4.8 |
| 3 | C1-C2-C3-O4 119°; C7-C8-C9-O10 -19°; C8-C9-N11-C12 172°; C9-N11-C12-C13 -172°; C15-C16-O17-H34 0°; hydrogen bond N11-H···O4 2.06 Å | 5.0 |
| 4 | C1-C2-C3-O4 117°; C7-C8-C9-O10 -19°; C8-C9-N11-C12 173°; C9-N11-C12-C13 10°; C15-C16-O17-H34 0°; hydrogen bond N11-H···O4 2.06 Å | 5.1 |

C[C@]1(CC(=O)c2ccc(Cl)c(O)c2)COC[C@H](S)C1

| conformer | shape | ΔE (kJ/mol) |
| --- | --- | --- |
| 1 | C1-C2-C3-C4 71°; C2-C3-C4-O5 -75°; C3-C4-C6-C7 26°; C9-C11-O12-H27 0°; C16-C17-S18-H34 -65°; C1 on C2 equatorial; C3 on C2 axial; S18 on C17 equatorial | 0.0 |
| 2 | C1-C2-C3-C4 71°; C2-C3-C4-O5 -77°; C3-C4-C6-C7 -151°; C9-C11-O12-H27 0°; C16-C17-S18-H34 174°; C1 on C2 equatorial; C3 on C2 axial; S18 on C17 equatorial | 3.4 |
| 3 | C1-C2-C3-C4 -45°; C2-C3-C4-O5 -74°; C3-C4-C6-C7 176°; C9-C11-O12-H27 0°; C16-C17-S18-H34 -67°; C1 on C2 equatorial; C3 on C2 axial; S18 on C17 equatorial | 3.5 |
| 4 | C1-C2-C3-C4 -59°; C2-C3-C4-O5 -4°; C3-C4-C6-C7 178°; C9-C11-O12-H27 0°; C16-C17-S18-H34 179°; C1 on C2 equatorial; C3 on C2 axial; S18 on C17 equatorial | 5.5 |
| 5 | C1-C2-C3-C4 -166°; C2-C3-C4-O5 -90°; C3-C4-C6-C7 9°; C9-C11-O12-H27 0°; C16-C17-S18-H34 -63°; C1 on C2 equatorial; C3 on C2 axial; S18 on C17 equatorial | 7.5 |

C[C@]1(CC(=O)c2ccc(Cl)c(O)c2)COC[C@@H](S)C1

| conformer | shape | ΔE (kJ/mol) |
| --- | --- | --- |
| 1 | C1-C2-C3-C4 -61°; C2-C3-C4-O5 -6°; C3-C4-C6-C7 -177°; C9-C11-O12-H27 0°; C16-C17-S18-H34 66°; C1 on C2 axial; C3 on C2 equatorial; S18 on C17 equatorial | 0.0 |
| 2 | C1-C2-C3-C4 -61°; C2-C3-C4-O5 -6°; C3-C4-C6-C7 3°; C9-C11-O12-H27 0°; C16-C17-S18-H34 66°; C1 on C2 axial; C3 on C2 equatorial; S18 on C17 equatorial | 0.7 |
| 3 | C1-C2-C3-C4 -175°; C2-C3-C4-O5 -82°; C3-C4-C6-C7 -174°; C9-C11-O12-H27 0°; C16-C17-S18-H34 -67°; C1 on C2 axial; C3 on C2 equatorial; S18 on C17 equatorial | 4.2 |
| 4 | C1-C2-C3-C4 69°; C2-C3-C4-O5 -7°; C3-C4-C6-C7 2°; C9-C11-O12-H27 0°; C16-C17-S18-H34 -63°; C1 on C2 equatorial; C3 on C2 axial; S18 on C17 axial | 7.7 |

C[C@]1(CC(=O)c2ccnc(/C=N/O)n2)CCC[C@H]1N

| conformer | shape | ΔE (kJ/mol) |
| --- | --- | --- |
| 1 | C1-C2-C3-C4 43°; C2-C3-C4-O5 -92°; C3-C4-C6-C7 -170°; N9-C10-C11-N12 -177°; C11-N12-O13-H28 178°; hydrogen bond N19-H···N14 2.26 Å | 0.0 |
| 2 | C1-C2-C3-C4 59°; C2-C3-C4-O5 -67°; C3-C4-C6-C7 171°; N9-C10-C11-N12 178°; C11-N12-O13-H28 179° | 2.0 |
| 3 | C1-C2-C3-C4 83°; C2-C3-C4-O5 -45°; C3-C4-C6-C7 -176°; N9-C10-C11-N12 179°; C11-N12-O13-H28 -179° | 2.6 |
| 4 | C1-C2-C3-C4 -64°; C2-C3-C4-O5 1°; C3-C4-C6-C7 -179°; N9-C10-C11-N12 179°; C11-N12-O13-H28 180° | 3.6 |
| 5 | C1-C2-C3-C4 -62°; C2-C3-C4-O5 -6°; C3-C4-C6-C7 179°; N9-C10-C11-N12 180°; C11-N12-O13-H28 -180° | 4.0 |

C[C@]1(CC(=O)c2ccnc(/C=N/O)n2)CCC[C@@H]1N

| conformer | shape | ΔE (kJ/mol) |
| --- | --- | --- |
| 1 | C1-C2-C3-C4 64°; C2-C3-C4-O5 -85°; C3-C4-C6-C7 179°; N9-C10-C11-N12 173°; C11-N12-O13-H28 -180° | 0.0 |
| 2 | C1-C2-C3-C4 178°; C2-C3-C4-O5 -84°; C3-C4-C6-C7 -176°; N9-C10-C11-N12 177°; C11-N12-O13-H28 -180° | 8.6 |
| 3 | C1-C2-C3-C4 -176°; C2-C3-C4-O5 -85°; C3-C4-C6-C7 -178°; N9-C10-C11-N12 177°; C11-N12-O13-H28 180° | 8.9 |
| 4 | C1-C2-C3-C4 -64°; C2-C3-C4-O5 -4°; C3-C4-C6-C7 177°; N9-C10-C11-N12 179°; C11-N12-O13-H28 180° | 9.6 |
| 5 | C1-C2-C3-C4 -63°; C2-C3-C4-O5 -5°; C3-C4-C6-C7 -179°; N9-C10-C11-N12 0°; C11-N12-O13-H28 -180° | 10.4 |